Geometry, calculated (isolated molecules, Å, at the energy minimum)

**CSc1cnc(-c2ccccc2)cn1, C11H10N2S**

24
CSc1cnc(-c2ccccc2)cn1
C 1.587 -3.531 -3.182
S 2.133 -1.834 -3.406
C 1.332 -1.062 -2.052
C 1.503 0.321 -1.875
N 0.908 0.981 -0.899
C 0.123 0.276 -0.061
C -0.556 1.010 1.024
C -0.037 2.228 1.470
C -0.657 2.922 2.499
C -1.806 2.413 3.097
C -2.336 1.207 2.652
C -1.717 0.511 1.620
C -0.004 -1.100 -0.225
N 0.587 -1.774 -1.217
H 1.949 -3.927 -2.239
H 2.012 -4.089 -4.013
H 0.503 -3.585 -3.210
H 2.134 0.887 -2.549
H 0.854 2.617 0.998
H -0.244 3.862 2.837
H -2.288 2.955 3.898
H -3.236 0.811 3.100
H -2.158 -0.409 1.265
H -0.586 -1.692 0.468

Rotational constants (GHz): 2.430, 0.265, 0.241

**Clc1ccc(-c2ccc(C3CCC3)s2)cc1, C14H13ClS**

29
Clc1ccc(-c2ccc(C3CCC3)s2)cc1
Cl -4.437 -4.538 -2.407
C -3.224 -3.542 -1.678
C -3.504 -2.211 -1.404
C -2.526 -1.417 -0.821
C -1.265 -1.935 -0.513
C -0.227 -1.104 0.100
C 0.808 -1.497 0.908
C 1.628 -0.416 1.326
C 1.220 0.796 0.838
C 1.852 2.126 1.033
C 2.405 2.906 -0.189
C 1.967 4.212 0.506
C 0.988 3.371 1.353
S -0.184 0.604 -0.146
C -1.007 -3.277 -0.808
C -1.980 -4.084 -1.382
H -4.477 -1.806 -1.639
H -2.752 -0.384 -0.590
H 0.958 -2.521 1.214
H 2.489 -0.522 1.969
H 2.638 2.022 1.783
H 3.455 2.771 -0.437
H 1.797 2.706 -1.071
H 1.552 5.002 -0.114
H 2.768 4.621 1.120
H 0.846 3.629 2.400
H 0.015 3.295 0.868
H -0.029 -3.690 -0.607
H -1.774 -5.118 -1.613

Rotational constants (GHz): 1.589, 0.156, 0.146

**NC(=O)[C@@H]1C[C@H]1/C=C/c1ccc(F)cc1, C12H12FNO**

27
NC(=O)[C@@H]1C[C@H]1/C=C/c1ccc(F)cc1
N -2.650 3.034 2.710
C -1.465 2.410 2.955
O -0.572 2.936 3.593
C -1.347 1.033 2.403
C -0.442 0.083 3.135
C 0.017 0.663 1.834
C 0.065 -0.178 0.631
C 0.920 0.020 -0.380
C 1.019 -0.782 -1.603
C 0.406 -2.034 -1.743
C 0.508 -2.756 -2.922
C 1.237 -2.219 -3.970
F 1.340 -2.918 -5.113
C 1.871 -0.996 -3.872
C 1.757 -0.287 -2.682
H -2.724 4.002 2.966
H -3.304 2.658 2.052
H -2.210 0.621 1.898
H -0.728 -0.958 3.145
H 0.015 0.471 4.032
H 0.751 1.454 1.907
H -0.651 -0.993 0.587
H 1.604 0.860 -0.314
H -0.145 -2.460 -0.917
H 0.043 -3.724 -3.036
H 2.437 -0.615 -4.708
H 2.246 0.673 -2.589

Rotational constants (GHz): 2.032, 0.180, 0.177